Computed tautomers (gas phase, 298.15 K, ±3 kJ/mol)

tautomer A,tautomer B,ΔH (A to B) (kJ/mol),ΔG (A to B) (kJ/mol)
CC(CC1CCC1)OC(O)=CB(O)O,CC(CC1CCC1)OC(=O)CB(O)O,-85,-86